Computed conformers (gas phase, atoms numbered as in the SMILES, hydrogens last, ±0.4 kJ/mol):

**CC(C)[C@@H]1C[C@H](Oc2[nH]ccc2N(C)C)CN[C@H](OC(F)F)O1**

conformer,shape,ΔE (kJ/mol)
1,C1-C2-C4-C5 179°; C5-C6-O7-C8 167°; C6-O7-C8-N9 120°; C11-C12-N13-C14 120°; N17-C18-O19-C20 -180°,0.00
2,C1-C2-C4-C5 -176°; C5-C6-O7-C8 171°; C6-O7-C8-N9 163°; C11-C12-N13-C14 82°; N17-C18-O19-C20 -180°,3.53
3,C1-C2-C4-C5 -57°; C5-C6-O7-C8 70°; C6-O7-C8-N9 90°; C11-C12-N13-C14 125°; N17-C18-O19-C20 -178°,4.25
4,C1-C2-C4-C5 -176°; C5-C6-O7-C8 65°; C6-O7-C8-N9 -120°; C11-C12-N13-C14 8°; N17-C18-O19-C20 175°,5.35
5,C1-C2-C4-C5 62°; C5-C6-O7-C8 55°; C6-O7-C8-N9 85°; C11-C12-N13-C14 -6°; N17-C18-O19-C20 -178°,14.18

**O=C(CBr)NO**

conformer,shape,ΔE (kJ/mol)
1,O1-C2-C3-Br4 172°; O1-C2-N5-O6 -8°; C2-N5-O6-H10 4°; hydrogen bond O6-H···O1 1.97 Å,0.00
2,O1-C2-C3-Br4 116°; O1-C2-N5-O6 158°; C2-N5-O6-H10 105°,10.27
3,O1-C2-C3-Br4 94°; O1-C2-N5-O6 -160°; C2-N5-O6-H10 -123°,17.85

**CC(=O)Cc1ccc(C(F)(F)F)s1**

conformer,shape,ΔE (kJ/mol)
1,C1-C2-C4-C5 75°; C2-C4-C5-C6 59°; C7-C8-C9-F10 122°,0.00
2,C1-C2-C4-C5 -69°; C2-C4-C5-C6 -68°; C7-C8-C9-F10 113°,0.14
3,C1-C2-C4-C5 52°; C2-C4-C5-C6 -107°; C7-C8-C9-F10 2°,0.28
4,C1-C2-C4-C5 67°; C2-C4-C5-C6 -109°; C7-C8-C9-F10 3°,0.54
5,C1-C2-C4-C5 176°; C2-C4-C5-C6 99°; C7-C8-C9-F10 -130°,2.61

**CC(=O)[C@@H]1Cc2nnsc2C[C@@H]1C=O**

conformer,shape,ΔE (kJ/mol)
1,C1-C2-C4-C5 -44°; C11-C12-C13-O14 -176°,0.00
2,C1-C2-C4-C5 -36°; C11-C12-C13-O14 24°,1.62
3,C1-C2-C4-C5 -17°; C11-C12-C13-O14 -137°,2.29
4,C1-C2-C4-C5 -85°; C11-C12-C13-O14 -138°,3.12
5,C1-C2-C4-C5 -49°; C11-C12-C13-O14 4°,3.60

**CC(=O)[C@@H]1Cc2nnsc2C[C@H]1C=O**

conformer,shape,ΔE (kJ/mol)
1,C1-C2-C4-C5 -98°; C11-C12-C13-O14 118°,0.00
2,C1-C2-C4-C5 -43°; C11-C12-C13-O14 141°,1.28
3,C1-C2-C4-C5 -40°; C11-C12-C13-O14 0°,1.63
4,C1-C2-C4-C5 -56°; C11-C12-C13-O14 66°,2.08

**CN([C@@H]1C[C@@H]1C=O)[C@@]1(NO)CSC[C@@H]1COC#N**

conformer,shape,ΔE (kJ/mol)
1,C1-N2-C3-C4 145°; C4-C5-C6-O7 151°; C1-N2-C8-N9 45°; N2-C8-N9-O10 57°; C8-N9-O10-H28 129°,0.00
2,C1-N2-C3-C4 -75°; C4-C5-C6-O7 164°; C1-N2-C8-N9 176°; N2-C8-N9-O10 87°; C8-N9-O10-H28 -133°; hydrogen bond O10-H···O7 2.08 Å,3.98
3,C1-N2-C3-C4 -58°; C4-C5-C6-O7 -20°; C1-N2-C8-N9 75°; N2-C8-N9-O10 163°; C8-N9-O10-H28 140°,13.96
4,C1-N2-C3-C4 144°; C4-C5-C6-O7 147°; C1-N2-C8-N9 33°; N2-C8-N9-O10 57°; C8-N9-O10-H28 125°; hydrogen bond N9-H···O16 2.27 Å,16.64
5,C1-N2-C3-C4 -68°; C4-C5-C6-O7 144°; C1-N2-C8-N9 176°; N2-C8-N9-O10 -54°; C8-N9-O10-H28 -153°,19.28